Tautomers (calculated, isolated molecules, 298.15 K, machine-learned potential, ±1.7 kJ/mol):

| tautomer A | tautomer B | ΔH (A to B) (kJ/mol) | ΔG (A to B) (kJ/mol) |
| --- | --- | --- | --- |
| OCCOC(S)=CBr | OCCOC(=S)CBr | -60.1 | -58.5 |
| C#CCC(C)C=C(O)O | C#CCC(C)CC(=O)O | -103.0 | -103.8 |
| C#CCC(C)CC(=C)O | C#CCC(C)CC(C)=O | -51.2 | -52.5 |
| C#CCC(C)C=C(C)O | C#CCC(C)CC(C)=O | -43.9 | -45.9 |
| C=CCC(C)C=C(O)O | C=CCC(C)CC(=O)O | -105.7 | -107.2 |
| C=CCC(C)CC(=N)O | C=CCC(C)CC(N)=O | -51.3 | -54.4 |
| C=CCC(C)C=C(N)O | C=CCC(C)CC(N)=O | -97.0 | -99.4 |
| C=CCC(C)C=[N+]([O-])O | C=CCC(C)C[N+](=O)[O-] | -52.0 | -54.3 |
| C=C(O)CC(C)CBr | CC(=O)CC(C)CBr | -52.0 | -53.8 |
| CC(O)=CC(C)CBr | CC(=O)CC(C)CBr | -45.7 | -46.8 |
| CC(O)=CC(C)CC#N | CC(=O)CC(C)CC#N | -50.7 | -50.7 |
| C=C(O)CC(C)CC#N | CC(=O)CC(C)CC#N | -48.9 | -51.6 |